A relaxed molecule, calculated positions (pm). Atoms in the order of the SMILES, hydrogens last

C[S@@](=O)c1cccnc1-c1cccs1

C1: at (245.4, -33.9, 36.4)
S2: at (126.9, -44.6, 171.7)
O3: at (189.5, 24.1, 286.8)
C4: at (9.4, 73.2, 101.8)
C5: at (3.2, 195.6, 166.9)
C6: at (-80.7, 294.1, 117.1)
C7: at (-153.8, 265.6, 2.5)
N8: at (-150.7, 147.8, -59.3)
C9: at (-72.6, 50.4, -10.0)
C10: at (-79.4, -76.0, -84.0)
C11: at (-50.0, -204.7, -45.6)
C12: at (-73.6, -299.4, -148.4)
C13: at (-120.2, -240.7, -262.9)
S14: at (-137.7, -71.8, -246.2)
H15: at (278.6, 69.6, 30.3)
H16: at (328.2, -99.2, 62.4)
H17: at (198.6, -66.4, -56.3)
H18: at (65.5, 210.7, 254.0)
H19: at (-88.5, 390.7, 164.6)
H20: at (-218.4, 340.3, -41.8)
H21: at (-15.4, -231.2, 53.0)
H22: at (-57.7, -405.5, -137.6)
H23: at (-146.2, -288.7, -355.8)